Electron affinities of radicals (calculated, isolated molecules, 298.15 K, machine-learned potential, ±2 kJ/mol):

radical: anion, electron affinity (kJ/mol)
- [CH2]S(=O)C(=O)C=CC(O)C1CC1: [CH2-]S(=O)C(=O)C=CC(O)C1CC1, 211
- [CH2]S(=O)C(=O)C=CCO: [CH2-]S(=O)C(=O)C=CCO, 235
- [CH2]S(=O)C(O)C=CC(=O)Br: [CH2-]S(=O)C(O)C=CC(=O)Br, 263
- CS(=O)[C](O)C=CC(=O)Br: CS(=O)[C-](O)C=CC(=O)Br, 269
- [CH2]S(=O)C(O)C=CC(=O)C(C)(C)C: [CH2-]S(=O)C(O)C=CC(=O)C(C)(C)C, 235
- CSC(=O)C=CC([O])c1ccncc1: CSC(=O)C=CC([O-])c1ccncc1, 297
- CSC(=O)C=CC[O]: CSC(=O)C=CC[O-], 237